Bonds broken and formed, calculated (gas phase, 298.15 K, bond dissociation enthalpies in kJ/mol, machine-learned potential, ±2 kJ/mol)

C=CC(OCC=CCCO)N(C)C + C (methane) → CC=CCCO + C=CC(OC)N(C)C: ΔH 22.2 kJ/mol
  broken: C-C in C=CC(OCC=CCCO)N(C)C 410.5, C-H in C (methane) 438.0
  formed: C-C in CC=CCCO 426.2, C-H in C=CC(OC)N(C)C 400.1

C=CC(OCC=CCN)N(C)C + [H][H] (hydrogen) → NCC=CCO + C=CCN(C)C: ΔH -45.9 kJ/mol
  broken: O-C in C=CC(OCC=CCN)N(C)C 291.7, H-H in [H][H] (hydrogen) 435.4
  formed: O-H in NCC=CCO 441.7, C-H in C=CCN(C)C 331.3